## Calculated conformers (gas phase, atoms numbered as in the SMILES, hydrogens last, machine-learned potential, ±0.1 kcal/mol)

### CN(C)c1ncc(/N=N/[C@]2(CCO)CCC[C@](C)(NO)C2)nn1

conformer: shape, energy above the lowest (kcal/mol)
1: C1-N2-C4-N5 -12°; C6-C7-N8-N9 -156°; N8-N9-C10-C11 112°; N9-C10-C11-C12 47°; C10-C11-C12-O13 -82°; N9 on C10 equatorial; C11 on C10 axial; C18 on C17 axial; N19 on C17 equatorial; hydrogen bond O13-H···N9 2.21 Å, 0.00
2: C1-N2-C4-N5 11°; C6-C7-N8-N9 162°; N8-N9-C10-C11 121°; N9-C10-C11-C12 62°; C10-C11-C12-O13 -68°; N9 on C10 equatorial; C11 on C10 axial; C18 on C17 axial; N19 on C17 equatorial; hydrogen bond O13-H···N9 2.02 Å, 0.55
3: C1-N2-C4-N5 172°; C6-C7-N8-N9 4°; N8-N9-C10-C11 -74°; N9-C10-C11-C12 -54°; C10-C11-C12-O13 180°; N9 on C10 equatorial; C11 on C10 axial; C18 on C17 axial; N19 on C17 equatorial, 2.62
4: C1-N2-C4-N5 14°; C6-C7-N8-N9 -27°; N8-N9-C10-C11 -52°; N9-C10-C11-C12 -72°; C10-C11-C12-O13 57°; N9 on C10 equatorial; C11 on C10 axial; C18 on C17 axial; N19 on C17 equatorial, 3.06
5: C1-N2-C4-N5 -170°; C6-C7-N8-N9 -153°; N8-N9-C10-C11 176°; N9-C10-C11-C12 -63°; C10-C11-C12-O13 -85°; N9 on C10 equatorial; C11 on C10 axial; C18 on C17 axial; N19 on C17 equatorial, 3.62

### CN(C)c1ncc(/N=N/[C@]2(CCO)CCC[C@@](C)(NO)C2)nn1

1: C1-N2-C4-N5 -174°; C6-C7-N8-N9 -18°; N8-N9-C10-C11 104°; N9-C10-C11-C12 62°; C10-C11-C12-O13 -67°; N9 on C10 axial; C11 on C10 equatorial; C18 on C17 axial; N19 on C17 equatorial; hydrogen bond O13-H···N9 2.03 Å, 0.00
2: C1-N2-C4-N5 10°; C6-C7-N8-N9 156°; N8-N9-C10-C11 103°; N9-C10-C11-C12 59°; C10-C11-C12-O13 -68°; N9 on C10 axial; C11 on C10 equatorial; C18 on C17 axial; N19 on C17 equatorial; hydrogen bond O13-H···N9 2.04 Å, 1.17
3: C1-N2-C4-N5 173°; C6-C7-N8-N9 10°; N8-N9-C10-C11 -69°; N9-C10-C11-C12 85°; C10-C11-C12-O13 -77°; N9 on C10 axial; C11 on C10 equatorial; C18 on C17 axial; N19 on C17 equatorial; hydrogen bond O13-H···N8 1.99 Å, 1.38
4: C1-N2-C4-N5 173°; C6-C7-N8-N9 -6°; N8-N9-C10-C11 -83°; N9-C10-C11-C12 -65°; C10-C11-C12-O13 63°; N9 on C10 axial; C11 on C10 equatorial; C18 on C17 axial; N19 on C17 equatorial; hydrogen bond O13-H···N9 2.07 Å, 1.39
5: C1-N2-C4-N5 173°; C6-C7-N8-N9 13°; N8-N9-C10-C11 -48°; N9-C10-C11-C12 -56°; C10-C11-C12-O13 -75°; N9 on C10 axial; C11 on C10 equatorial; C18 on C17 axial; N19 on C17 equatorial, 2.40

### CN(C)c1ncc(NO)c2ncncc12

1: C1-N2-C4-N5 119°; C6-C7-N8-O9 31°; C7-N8-O9-H24 -124°, 0.00
2: C1-N2-C4-N5 -13°; C6-C7-N8-O9 -36°; C7-N8-O9-H24 125°, 0.19
3: C1-N2-C4-N5 -119°; C6-C7-N8-O9 -28°; C7-N8-O9-H24 -56°, 2.51

### CN(C)c1ncc(Oc2snnc2C#N)c(NN)c1CN

1: C1-N2-C4-N5 16°; C6-C7-O8-C9 -86°; C7-O8-C9-S10 162°; C7-C16-N17-N18 -32°; C16-N17-N18-H30 143°; hydrogen bond N17-H···N21 1.93 Å, 0.00
2: C1-N2-C4-N5 115°; C6-C7-O8-C9 -103°; C7-O8-C9-S10 -179°; C7-C16-N17-N18 54°; C16-N17-N18-H30 -87°; hydrogen bond N17-H···N21 2.13 Å, 1.60
3: C1-N2-C4-N5 -109°; C6-C7-O8-C9 99°; C7-O8-C9-S10 -5°; C7-C16-N17-N18 -27°; C16-N17-N18-H30 -29°; hydrogen bond N17-H···N21 1.96 Å, 1.96
4: C1-N2-C4-N5 -15°; C6-C7-O8-C9 110°; C7-O8-C9-S10 173°; C7-C16-N17-N18 -23°; C16-N17-N18-H30 150°; hydrogen bond N17-H···N21 2.00 Å, 2.00
5: C1-N2-C4-N5 -119°; C6-C7-O8-C9 -90°; C7-O8-C9-S10 4°; C7-C16-N17-N18 156°; C16-N17-N18-H30 -43°; hydrogen bond N18-H···N21 2.09 Å, 3.11

### CN(C)c1ncc(SCc2ccc(P(C)C)cc2)c2nnccc12

1: C1-N2-C4-N5 -11°; C6-C7-S8-C9 -115°; C7-S8-C9-C10 40°; S8-C9-C10-C11 -107°; C12-C13-P14-C15 -129°, 0.00
2: C1-N2-C4-N5 -9°; C6-C7-S8-C9 116°; C7-S8-C9-C10 -38°; S8-C9-C10-C11 111°; C12-C13-P14-C15 -74°, 0.18
3: C1-N2-C4-N5 -10°; C6-C7-S8-C9 117°; C7-S8-C9-C10 -42°; S8-C9-C10-C11 -66°; C12-C13-P14-C15 -134°, 0.28
4: C1-N2-C4-N5 -124°; C6-C7-S8-C9 -119°; C7-S8-C9-C10 44°; S8-C9-C10-C11 65°; C12-C13-P14-C15 101°, 0.58

### CN(C)c1ncc([Si](C)(C)C)nc1Sc1cnno1

1: C1-N2-C4-N5 18°; C6-C7-Si8-C9 -114°; N12-C13-S14-C15 6°; C13-S14-C15-C16 -107°, 0.00
2: C1-N2-C4-N5 -111°; C6-C7-Si8-C9 -118°; N12-C13-S14-C15 4°; C13-S14-C15-C16 4°, 0.71
3: C1-N2-C4-N5 -122°; C6-C7-Si8-C9 -116°; N12-C13-S14-C15 -141°; C13-S14-C15-C16 -138°, 1.35
4: C1-N2-C4-N5 -12°; C6-C7-Si8-C9 114°; N12-C13-S14-C15 137°; C13-S14-C15-C16 -61°, 1.95
5: C1-N2-C4-N5 -121°; C6-C7-Si8-C9 -65°; N12-C13-S14-C15 -141°; C13-S14-C15-C16 -138°, 2.28